## Bond dissociation enthalpy by substituent, computed (gas phase, 298.15 K, ±0.5 kcal/mol)

substituent: molecule; product; bond dissociation enthalpy (kcal/mol)
- acetoxy: CC(=O)OCC(=O)N(C)CCC#N; CC(=O)OCC(=O)N(C)[CH]CC#N + [H]; 96.1
- cyclopropyl: CN(CCC#N)C(=O)CC1CC1; CN([CH]CC#N)C(=O)CC1CC1 + [H]; 96.2
- 4-methylphenyl: Cc1ccc(CC(=O)N(C)CCC#N)cc1; Cc1ccc(CC(=O)N(C)[CH]CC#N)cc1 + [H]; 96.6
- H: CC(=O)N(C)CCC#N; CC(=O)N(C)[CH]CC#N + [H]; 96.7
- 4-nitrophenyl: CN(CCC#N)C(=O)Cc1ccc([N+](=O)[O-])cc1; CN([CH]CC#N)C(=O)Cc1ccc([N+](=O)[O-])cc1 + [H]; 96.8
- 2-oxopropyl: CC(=O)CCC(=O)N(C)CCC#N; CC(=O)CCC(=O)N(C)[CH]CC#N + [H]; 97.2

- tert-butyl: CCc1ccncc1C(C)(C)C; CCc1ccn[c]c1C(C)(C)C + [H]; 104.4
- methylthio: CCc1ccncc1SC; CCc1ccn[c]c1SC + [H]; 104.9
- carbamoyl: CCc1ccncc1C(N)=O; CCc1ccn[c]c1C(N)=O + [H]; 104.9
- methoxy: CCc1ccncc1OC; CCc1ccn[c]c1OC + [H]; 105.4
- acetyl: CCc1ccncc1C(C)=O; CCc1ccn[c]c1C(C)=O + [H]; 105.4
- dimethylamino: CCc1ccncc1N(C)C; CCc1ccn[c]c1N(C)C + [H]; 105.4
- isopropyl: CCc1ccncc1C(C)C; CCc1ccn[c]c1C(C)C + [H]; 105.6
- cyclopropyl: CCc1ccncc1C1CC1; CCc1ccn[c]c1C1CC1 + [H]; 105.8
- vinyl: C=Cc1cnccc1CC; C=Cc1[c]nccc1CC + [H]; 106.0
- hydroxy: CCc1ccncc1O; CCc1ccn[c]c1O + [H]; 106.0
- amino: CCc1ccncc1N; CCc1ccn[c]c1N + [H]; 106.3
- ethyl: CCc1ccncc1CC; CCc1[c]nccc1CC + [H]; 106.7
- aminomethyl: CCc1ccncc1CN; CCc1ccn[c]c1CN + [H]; 106.8
- acetamido: CCc1ccncc1NC(C)=O; CCc1ccn[c]c1NC(C)=O + [H]; 106.8
- hydroxymethyl: CCc1ccncc1CO; CCc1ccn[c]c1CO + [H]; 106.9
- benzyl: CCc1ccncc1Cc1ccccc1; CCc1ccn[c]c1Cc1ccccc1 + [H]; 106.9
- mercapto: CCc1ccncc1S; CCc1ccn[c]c1S + [H]; 106.9
- methyl: CCc1ccncc1C; CCc1ccn[c]c1C + [H]; 106.9
- formyl: CCc1ccncc1C=O; CCc1ccn[c]c1C=O + [H]; 107.1
- H: CCc1ccncc1; CCc1c[c]ncc1 + [H]; 107.2
- phenyl: CCc1ccncc1-c1ccccc1; CCc1ccn[c]c1-c1ccccc1 + [H]; 107.4
- methylsulfonyl: CCc1ccncc1S(C)(=O)=O; CCc1ccn[c]c1S(C)(=O)=O + [H]; 107.6
- methoxycarbonyl: CCc1ccncc1C(=O)OC; CCc1ccn[c]c1C(=O)OC + [H]; 107.7
- carboxy: CCc1ccncc1C(=O)O; CCc1ccn[c]c1C(=O)O + [H]; 107.8
- acetoxy: CCc1ccncc1OC(C)=O; CCc1ccn[c]c1OC(C)=O + [H]; 107.9
- trifluoromethyl: CCc1ccncc1C(F)(F)F; CCc1ccn[c]c1C(F)(F)F + [H]; 108.0
- fluoro: CCc1ccncc1F; CCc1ccn[c]c1F + [H]; 108.1
- ethynyl: C#Cc1cnccc1CC; C#Cc1[c]nccc1CC + [H]; 108.1
- bromo: CCc1ccncc1Br; CCc1ccn[c]c1Br + [H]; 108.3
- chloro: CCc1ccncc1Cl; CCc1ccn[c]c1Cl + [H]; 108.4
- cyano: CCc1ccncc1C#N; CCc1ccn[c]c1C#N + [H]; 108.5
- nitro: CCc1ccncc1[N+](=O)[O-]; CCc1ccn[c]c1[N+](=O)[O-] + [H]; 109.0